Electron affinities of radicals, computed (isolated molecules, 298.15 K, machine-learned potential, ±0.02 eV)

radical: anion | electron affinity (eV)
COC1CCCC(C)[N]1: COC1CCCC(C)[N-]1 | 1.205
c1nc2c(o1)CC[N]2: c1nc2c(o1)CC[N-]2 | 1.269
NC(=O)[C]1CCSC1: NC(=O)[C-]1CCSC1 | 1.670
[NH]C(=O)C1CCSC1: [NH-]C(=O)C1CCSC1 | 3.154
[O]S(=O)(=O)OCc1ccc(F)cc1: O=S(=O)([O-])OCc1ccc(F)cc1 | 4.962